Reaction enthalpies from bond strengths, calculated (isolated molecules, 298.15 K, bond dissociation enthalpies in kJ/mol, from a machine-learned potential, ±2 kJ/mol)

COCC(N)CC(C)=O + [H][H] -> CC(=O)CCN + COC; broken C-C in COCC(N)CC(C)=O 335.1, H-H in [H][H] 435.4; formed C-H in CC(=O)CCN 385.1, C-H in COC 402.0; ΔH 770.5 - 787.1 = -16.6 kJ/mol